Computed geometry (isolated molecules, Å, at the energy minimum):

22
C9H9NO3
O -0.593 4.677 0.933
C 0.599 -0.951 -0.910
C 0.460 1.464 0.891
C -0.425 -0.706 0.012
C -0.358 -3.108 -1.427
H 1.399 1.379 0.361
C -1.416 -1.670 0.194
C -1.376 -2.863 -0.521
O 1.375 4.078 0.242
O 1.602 -2.425 -2.530
N 0.360 3.918 0.901
H 1.110 2.784 2.456
H -0.311 -4.026 -1.994
H -1.407 0.667 1.365
H -2.215 -1.485 0.899
H 2.206 -1.682 -2.588
H 1.369 -0.210 -1.085
C -0.492 0.530 0.798
C 0.628 -2.141 -1.620
H -2.146 -3.606 -0.370
H -0.664 2.701 2.251
C 0.294 2.674 1.744

Structure: O=[N+]([O-])C/C=C/c1cccc(O)c1